**Calculated geometry and vibrations (isolated molecules, Å, at the energy minimum)**

C[Si](C)(C)[C@H](C[C@H](Cl)[C@@H]1CO[C@@H]1Cl)c1nn[nH]n1, C10H18Cl2N4OSi

36
C[Si](C)(C)[C@H](C[C@H](Cl)[C@@H]1CO[C@@H]1Cl)c1nn[nH]n1 C10H18Cl2N4OSi
C 2.269 2.002 2.206
Si 0.805 1.975 1.051
C -0.790 2.003 2.018
C 0.885 3.406 -0.144
C 0.865 0.367 0.033
C -0.453 0.124 -0.709
C -0.386 -1.020 -1.708
Cl 0.649 -0.554 -3.102
C -1.752 -1.388 -2.215
C -2.749 -1.997 -1.218
O -3.118 -2.999 -2.201
C -2.001 -2.687 -2.997
Cl -0.705 -3.919 -2.833
C 1.198 -0.789 0.902
N 0.277 -1.462 1.643
N 0.932 -2.381 2.309
N 2.191 -2.235 1.962
N 2.425 -1.267 1.088
H 2.187 1.222 2.963
H 2.332 2.962 2.721
H 3.204 1.845 1.667
H -0.908 1.084 2.595
H -0.807 2.844 2.713
H -1.654 2.100 1.360
H 0.053 3.392 -0.849
H 0.849 4.356 0.390
H 1.811 3.383 -0.721
H 1.676 0.481 -0.691
H -1.227 -0.119 0.023
H -0.769 1.028 -1.234
H 0.097 -1.891 -1.269
H -2.191 -0.551 -2.757
H -2.282 -2.455 -0.344
H -3.603 -1.392 -0.925
H -2.226 -2.641 -4.056
H 2.916 -2.829 2.325

Harmonic vibrations (cm^-1): 20, 27, 29, 38, 58, 64, 72, 103, 111, 139, 148, 153, 167, 171, 176, 196, 220, 234, 244, 285, 293, 339, 356, 386, 404, 503, 531, 594, 617, 649, 681, 692, 704, 710, 715, 733, 753, 767, 785, 799, 830, 865, 869, 886, 911, 946, 982, 1010, 1027, 1033, 1045, 1076, 1084, 1110, 1149, 1153, 1168, 1180, 1188, 1198, 1238, 1248, 1267, 1281, 1290, 1291, 1292, 1298, 1306, 1350, 1352, 1361, 1388, 1425, 1456, 1457, 1460, 1467, 1470, 1474, 1476, 1485, 1524, 1535, 3026, 3028, 3028, 3034, 3053, 3055, 3082, 3084, 3108, 3109, 3110, 3111, 3112, 3113, 3115, 3134, 3145, 3662
Zero-point energy: 178.2 kcal/mol
Entropy at 298.15 K (vibrations below 60 cm^-1 counted as 60): 638.8 J/(mol K)
Rotational constants (GHz): 0.456, 0.196, 0.174

C[Si](C)(C)[C@H](C[C@@H](Cl)[C@H]1CO[C@@H]1Cl)c1nn[nH]n1, C10H18Cl2N4OSi

36
C[Si](C)(C)[C@H](C[C@@H](Cl)[C@H]1CO[C@@H]1Cl)c1nn[nH]n1 C10H18Cl2N4OSi
C -3.002 0.472 -1.905
Si -2.338 -0.260 -0.323
C -3.328 0.342 1.137
C -2.340 -2.123 -0.394
C -0.539 0.337 -0.118
C 0.373 -0.299 -1.174
C 1.677 0.444 -1.446
Cl 1.317 2.040 -2.201
C 2.548 0.678 -0.232
C 3.240 -0.594 0.287
O 4.491 -0.168 -0.315
C 3.973 1.112 -0.581
Cl 4.623 2.355 0.537
C -0.071 0.069 1.265
N 0.436 -1.123 1.675
N 0.708 -0.996 2.952
N 0.361 0.233 3.263
N -0.128 0.949 2.261
H -4.041 0.175 -2.054
H -2.437 0.142 -2.777
H -2.967 1.562 -1.878
H -4.381 0.080 1.020
H -3.260 1.426 1.241
H -2.975 -0.102 2.069
H -1.841 -2.545 0.480
H -3.362 -2.507 -0.418
H -1.827 -2.492 -1.283
H -0.565 1.422 -0.255
H -0.154 -0.379 -2.126
H 0.623 -1.316 -0.863
H 2.245 -0.101 -2.201
H 2.051 1.304 0.502
H 3.322 -0.662 1.370
H 2.903 -1.542 -0.124
H 4.192 1.469 -1.583
H 0.472 0.600 4.193

Harmonic vibrations (cm^-1): 19, 27, 45, 52, 67, 68, 75, 102, 113, 135, 150, 156, 165, 167, 178, 195, 215, 234, 249, 257, 316, 340, 357, 380, 410, 461, 544, 599, 630, 668, 682, 699, 708, 711, 733, 747, 756, 766, 783, 825, 853, 865, 872, 875, 890, 954, 960, 985, 1026, 1028, 1050, 1065, 1086, 1092, 1149, 1150, 1158, 1175, 1178, 1210, 1226, 1253, 1258, 1277, 1292, 1292, 1294, 1300, 1311, 1336, 1352, 1362, 1393, 1417, 1456, 1456, 1459, 1468, 1470, 1476, 1477, 1486, 1516, 1532, 3027, 3028, 3029, 3043, 3052, 3073, 3075, 3092, 3110, 3111, 3112, 3114, 3114, 3115, 3126, 3134, 3142, 3657
Zero-point energy: 178.3 kcal/mol
Entropy at 298.15 K (vibrations below 60 cm^-1 counted as 60): 637.0 J/(mol K)
Rotational constants (GHz): 0.469, 0.213, 0.175

C[Si](C)(C)[C@H](C[C@H]1CN[C@@](/C=N/O)(C(F)F)C[C@H]1Br)OB(O)O, C12H24BBrF2N2O4Si

47
C[Si](C)(C)[C@H](C[C@H]1CN[C@@](/C=N/O)(C(F)F)C[C@H]1Br)OB(O)O C12H24BBrF2N2O4Si
C -1.492 -4.099 1.870
Si -0.135 -2.827 1.706
C -0.104 -1.727 3.214
C 1.518 -3.663 1.465
C -0.497 -1.764 0.177
C 0.421 -0.560 0.045
C 0.120 0.286 -1.199
C -0.812 1.457 -0.871
N -0.139 2.380 0.042
C 1.047 3.015 -0.523
C 0.696 4.002 -1.612
N 1.115 3.851 -2.803
O 0.697 4.798 -3.718
C 1.687 3.776 0.631
F 2.808 4.414 0.224
F 0.828 4.735 1.083
C 2.032 1.930 -0.979
C 1.344 0.905 -1.861
Br 2.648 -0.458 -2.391
O -1.859 -1.283 0.264
B -2.869 -1.872 -0.415
O -4.108 -1.313 -0.232
O -2.612 -2.948 -1.231
H -2.455 -3.619 2.053
H -1.580 -4.699 0.964
H -1.292 -4.772 2.705
H -0.008 -2.319 4.126
H 0.733 -1.028 3.182
H -1.025 -1.146 3.285
H 1.764 -4.293 2.321
H 1.511 -4.298 0.577
H 2.322 -2.935 1.346
H -0.398 -2.378 -0.724
H 1.447 -0.935 -0.001
H 0.343 0.068 0.934
H -0.378 -0.342 -1.942
H -1.119 1.944 -1.806
H -1.701 1.083 -0.369
H -0.783 3.080 0.384
H 0.041 4.833 -1.335
H 0.162 5.456 -3.248
H 1.927 3.118 1.464
H 2.422 1.432 -0.089
H 2.863 2.388 -1.509
H 1.063 1.360 -2.806
H -4.816 -1.737 -0.713
H -3.374 -3.298 -1.689

Harmonic vibrations (cm^-1): 15, 25, 29, 30, 42, 52, 54, 78, 82, 87, 107, 120, 136, 147, 160, 161, 166, 177, 180, 199, 206, 215, 223, 229, 249, 270, 280, 309, 324, 340, 354, 384, 394, 406, 430, 438, 466, 487, 502, 534, 540, 554, 573, 622, 644, 671, 680, 696, 700, 704, 721, 744, 766, 786, 796, 832, 861, 864, 870, 881, 908, 919, 934, 940, 955, 959, 987, 1010, 1035, 1056, 1070, 1080, 1101, 1115, 1137, 1165, 1170, 1185, 1206, 1237, 1251, 1263, 1281, 1286, 1288, 1294, 1295, 1320, 1323, 1341, 1361, 1373, 1378, 1383, 1394, 1395, 1408, 1421, 1456, 1457, 1460, 1461, 1469, 1471, 1475, 1479, 1482, 1488, 1493, 1513, 1673, 2970, 3023, 3026, 3027, 3027, 3039, 3045, 3050, 3054, 3089, 3108, 3108, 3109, 3111, 3114, 3116, 3118, 3121, 3127, 3137, 3536, 3668, 3907, 3918
Zero-point energy: 235.5 kcal/mol
Entropy at 298.15 K (vibrations below 60 cm^-1 counted as 60): 762.9 J/(mol K)
Rotational constants (GHz): 0.245, 0.111, 0.104

C[Si](C)(C)[C@H](CNc1nc(N)n[nH]1)n1nnnc1SC(O)(F)F, C9H17F2N9OSSi

40
C[Si](C)(C)[C@H](CNc1nc(N)n[nH]1)n1nnnc1SC(O)(F)F C9H17F2N9OSSi
C -0.582 0.314 3.385
Si 0.123 -1.026 2.305
C 1.710 -1.713 2.996
C -1.121 -2.386 2.026
C 0.432 -0.277 0.570
C 1.296 -1.153 -0.334
N 1.332 -0.632 -1.694
C 0.239 -0.891 -2.485
N -0.885 -1.441 -2.067
C -1.663 -1.398 -3.193
N -2.972 -1.825 -3.167
N -1.099 -0.881 -4.261
N 0.152 -0.557 -3.780
N 0.996 1.064 0.626
N 1.994 1.383 1.477
N 2.290 2.619 1.271
N 1.526 3.130 0.279
C 0.728 2.150 -0.113
S -0.467 2.222 -1.373
C -0.844 4.030 -1.205
O 0.200 4.850 -1.296
F -1.690 4.288 -2.206
F -1.524 4.211 -0.050
H -1.465 0.765 2.931
H -0.881 -0.100 4.350
H 0.148 1.101 3.570
H 2.464 -0.932 3.086
H 1.535 -2.134 3.988
H 2.110 -2.511 2.369
H -1.370 -2.873 2.970
H -0.741 -3.152 1.348
H -2.043 -1.992 1.597
H -0.549 -0.172 0.098
H 0.902 -2.172 -0.315
H 2.318 -1.164 0.043
H 2.220 -0.702 -2.162
H -3.346 -2.020 -4.080
H -3.132 -2.569 -2.509
H 0.774 0.002 -4.332
H 0.884 4.546 -0.659

Harmonic vibrations (cm^-1): 14, 22, 29, 38, 46, 48, 64, 85, 87, 119, 135, 141, 157, 166, 168, 184, 193, 202, 213, 229, 237, 253, 283, 289, 308, 314, 322, 350, 381, 401, 409, 449, 472, 504, 511, 552, 567, 580, 623, 634, 667, 686, 687, 704, 709, 712, 716, 722, 740, 760, 768, 775, 779, 806, 837, 869, 873, 900, 985, 1017, 1023, 1033, 1044, 1077, 1092, 1113, 1120, 1133, 1134, 1178, 1215, 1241, 1285, 1291, 1293, 1295, 1301, 1306, 1329, 1370, 1392, 1439, 1447, 1452, 1456, 1458, 1462, 1467, 1469, 1471, 1479, 1481, 1497, 1536, 1614, 1631, 1671, 3029, 3029, 3030, 3042, 3059, 3106, 3110, 3112, 3114, 3115, 3124, 3127, 3398, 3580, 3624, 3689, 3690
Zero-point energy: 186.9 kcal/mol
Entropy at 298.15 K (vibrations below 60 cm^-1 counted as 60): 710.2 J/(mol K)
Rotational constants (GHz): 0.227, 0.211, 0.137

C[Si](C)(C)[C@](CO)(CS(C)(=O)=O)C1CCC1, C11H24O3SSi

40
C[Si](C)(C)[C@](CO)(CS(C)(=O)=O)C1CCC1 C11H24O3SSi
C 1.062 -1.621 2.511
Si -0.330 -1.047 1.408
C -1.376 -2.562 1.055
C -1.385 0.226 2.281
C 0.304 -0.321 -0.264
C 1.600 -1.047 -0.664
O 2.192 -0.529 -1.845
C 0.507 1.205 -0.236
S 1.899 1.821 0.676
C 1.720 3.572 0.517
O 1.756 1.489 2.065
O 3.114 1.456 -0.009
C -0.765 -0.620 -1.334
C -2.172 0.025 -1.304
C -2.190 -0.090 -2.843
C -0.648 -0.151 -2.809
H 1.763 -0.823 2.743
H 1.609 -2.450 2.059
H 0.637 -1.986 3.450
H -2.286 -2.337 0.501
H -0.817 -3.316 0.497
H -1.668 -3.013 2.006
H -2.190 0.594 1.642
H -0.783 1.072 2.614
H -1.846 -0.221 3.164
H 2.324 -1.025 0.151
H 1.359 -2.094 -0.862
H 2.796 0.163 -1.555
H 0.668 1.583 -1.248
H -0.358 1.712 0.193
H 2.564 3.997 1.055
H 1.765 3.847 -0.533
H 0.785 3.882 0.975
H -0.902 -1.704 -1.362
H -2.127 1.073 -1.003
H -2.956 -0.471 -0.733
H -2.617 -1.041 -3.159
H -2.658 0.714 -3.405
H -0.127 -0.806 -3.501
H -0.222 0.847 -2.894

Harmonic vibrations (cm^-1): 32, 71, 86, 106, 113, 130, 137, 161, 165, 176, 184, 192, 199, 203, 208, 215, 217, 226, 249, 262, 278, 326, 334, 365, 372, 403, 485, 500, 528, 542, 628, 635, 686, 695, 702, 708, 756, 767, 770, 774, 788, 794, 862, 865, 873, 884, 914, 938, 949, 956, 973, 983, 987, 1028, 1054, 1079, 1103, 1137, 1169, 1174, 1201, 1222, 1250, 1259, 1265, 1269, 1277, 1282, 1287, 1294, 1298, 1319, 1353, 1357, 1379, 1412, 1432, 1446, 1458, 1463, 1463, 1464, 1467, 1471, 1478, 1482, 1486, 1491, 1510, 1517, 3025, 3026, 3028, 3032, 3044, 3049, 3052, 3062, 3067, 3076, 3083, 3100, 3102, 3104, 3105, 3110, 3120, 3122, 3124, 3141, 3145, 3167, 3176, 3778
Zero-point energy: 214.8 kcal/mol
Entropy at 298.15 K (vibrations below 60 cm^-1 counted as 60): 599.7 J/(mol K)
Rotational constants (GHz): 0.516, 0.385, 0.306

C[Si](C)(C)[C@](CO)(OC(F)(F)F)n1nncc1C[C@H]1CCCSC1, C14H24F3N3O2SSi

48
C[Si](C)(C)[C@](CO)(OC(F)(F)F)n1nncc1C[C@H]1CCCSC1 C14H24F3N3O2SSi
C -2.001 3.389 -1.124
Si -1.356 1.645 -1.104
C -1.454 0.820 -2.768
C -2.294 0.670 0.175
C 0.526 1.723 -0.570
C 1.134 3.050 -1.039
O 0.870 3.264 -2.410
O 1.175 0.565 -1.139
C 2.496 0.541 -1.370
F 2.845 1.239 -2.465
F 2.847 -0.717 -1.583
F 3.230 1.020 -0.366
N 0.637 1.640 0.898
N 0.190 2.735 1.558
N 0.175 2.463 2.829
C 0.598 1.189 2.995
C 0.888 0.624 1.773
C 1.386 -0.762 1.512
C 0.358 -1.742 0.938
C 1.056 -3.038 0.531
C 0.115 -4.054 -0.110
C -1.016 -4.466 0.818
S -2.054 -3.069 1.303
C -0.743 -2.016 1.956
H -1.513 3.992 -1.887
H -1.859 3.863 -0.152
H -3.072 3.370 -1.332
H -0.925 1.397 -3.525
H -2.497 0.730 -3.075
H -1.028 -0.184 -2.735
H -2.111 -0.403 0.120
H -3.362 0.822 0.001
H -2.077 1.018 1.186
H 0.638 3.839 -0.484
H 2.200 3.105 -0.812
H 1.503 2.758 -2.922
H 0.686 0.742 3.970
H 2.267 -0.746 0.876
H 1.724 -1.147 2.478
H -0.094 -1.304 0.045
H 1.865 -2.805 -0.163
H 1.519 -3.482 1.420
H 0.682 -4.943 -0.395
H -0.309 -3.631 -1.023
H -0.620 -4.940 1.720
H -1.684 -5.177 0.334
H -1.227 -1.094 2.275
H -0.314 -2.491 2.844

Harmonic vibrations (cm^-1): 26, 37, 59, 64, 66, 83, 87, 90, 127, 135, 146, 156, 181, 184, 189, 194, 200, 202, 209, 216, 221, 238, 243, 260, 283, 289, 326, 338, 344, 350, 364, 378, 422, 435, 440, 453, 494, 528, 561, 626, 631, 657, 675, 688, 698, 703, 709, 712, 730, 754, 765, 774, 782, 814, 834, 842, 845, 863, 874, 878, 881, 890, 909, 949, 957, 971, 990, 1063, 1072, 1080, 1088, 1093, 1110, 1111, 1127, 1137, 1152, 1183, 1188, 1214, 1226, 1251, 1253, 1261, 1281, 1286, 1289, 1295, 1296, 1299, 1305, 1312, 1329, 1336, 1373, 1383, 1388, 1393, 1400, 1414, 1447, 1456, 1458, 1464, 1468, 1470, 1473, 1474, 1484, 1487, 1495, 1504, 1525, 1578, 3003, 3019, 3025, 3029, 3032, 3032, 3035, 3041, 3062, 3069, 3073, 3079, 3100, 3103, 3107, 3111, 3112, 3126, 3131, 3136, 3138, 3161, 3262, 3863
Zero-point energy: 241.1 kcal/mol
Entropy at 298.15 K (vibrations below 60 cm^-1 counted as 60): 713.6 J/(mol K)
Rotational constants (GHz): 0.278, 0.169, 0.153